## Calculated effects of one substituent (isolated molecules, 298.15 K, ±2 kJ/mol)

### Bond dissociation enthalpy

substituent: molecule; product; bond dissociation enthalpy (kJ/mol)
- 4-fluorophenyl: OCC1=CCCC1c1ccc(F)cc1; OCC1=CC[CH]C1c1ccc(F)cc1 + [H]; 406.8
- fluoro: OCC1=CCCC1F; OCC1=CC[CH]C1F + [H]; 411.5
- ethynyl: C#CC1CCC=C1CO; C#CC1[CH]CC=C1CO + [H]; 410.7
- H: OCC1=CCCC1; OCC1=CC[CH]C1 + [H]; 404.9
- methyl: CC1CCC=C1CO; CC1[CH]CC=C1CO + [H]; 408.6
- fluoromethyl: OCC1=CCCC1CF; OCC1=CC[CH]C1CF + [H]; 407.2
- carboxymethyl: O=C(O)CC1CCC=C1CO; O=C(O)CC1[CH]CC=C1CO + [H]; 406.0

- bromo: CSCC(=O)c1cccc(Br)c1; CSCC(=O)c1[c]ccc(Br)c1 + [H]; 469.4
- methoxy: COc1cccc(C(=O)CSC)c1; COc1cc[c]c(C(=O)CSC)c1 + [H]; 470.6
- vinyl: C=Cc1cccc(C(=O)CSC)c1; C=Cc1cc[c]c(C(=O)CSC)c1 + [H]; 468.4
- dimethylamino: CSCC(=O)c1cccc(N(C)C)c1; CSCC(=O)c1[c]ccc(N(C)C)c1 + [H]; 470.9
- fluoro: CSCC(=O)c1cccc(F)c1; CSCC(=O)c1[c]ccc(F)c1 + [H]; 470.9
- chloro: CSCC(=O)c1cccc(Cl)c1; CSCC(=O)c1[c]ccc(Cl)c1 + [H]; 469.8
- ethyl: CCc1cccc(C(=O)CSC)c1; CCc1cc[c]c(C(=O)CSC)c1 + [H]; 467.8
- acetoxy: CSCC(=O)c1cccc(OC(C)=O)c1; CSCC(=O)c1[c]ccc(OC(C)=O)c1 + [H]; 470.5
- ethynyl: C#Cc1cccc(C(=O)CSC)c1; C#Cc1cc[c]c(C(=O)CSC)c1 + [H]; 468.6
- hydroxymethyl: CSCC(=O)c1cccc(CO)c1; CSCC(=O)c1[c]ccc(CO)c1 + [H]; 467.9
- methoxycarbonyl: COC(=O)c1cccc(C(=O)CSC)c1; COC(=O)c1cc[c]c(C(=O)CSC)c1 + [H]; 468.5
- amino: CSCC(=O)c1cccc(N)c1; CSCC(=O)c1[c]ccc(N)c1 + [H]; 470.8
- methylsulfonyl: CSCC(=O)c1cccc(S(C)(=O)=O)c1; CSCC(=O)c1[c]ccc(S(C)(=O)=O)c1 + [H]; 471.9
- trifluoromethyl: CSCC(=O)c1cccc(C(F)(F)F)c1; CSCC(=O)c1[c]ccc(C(F)(F)F)c1 + [H]; 469.3
- nitro: CSCC(=O)c1cccc([N+](=O)[O-])c1; CSCC(=O)c1[c]ccc([N+](=O)[O-])c1 + [H]; 471.2
- acetamido: CSCC(=O)c1cccc(NC(C)=O)c1; CSCC(=O)c1[c]ccc(NC(C)=O)c1 + [H]; 470.0
- methyl: CSCC(=O)c1cccc(C)c1; CSCC(=O)c1[c]ccc(C)c1 + [H]; 467.6
- cyclopropyl: CSCC(=O)c1cccc(C2CC2)c1; CSCC(=O)c1[c]ccc(C2CC2)c1 + [H]; 468.3
- phenyl: CSCC(=O)c1cccc(-c2ccccc2)c1; CSCC(=O)c1[c]ccc(-c2ccccc2)c1 + [H]; 469.0
- carboxy: CSCC(=O)c1cccc(C(=O)O)c1; CSCC(=O)c1[c]ccc(C(=O)O)c1 + [H]; 468.8
- hydroxy: CSCC(=O)c1cccc(O)c1; CSCC(=O)c1[c]ccc(O)c1 + [H]; 471.1
- acetyl: CSCC(=O)c1cccc(C(C)=O)c1; CSCC(=O)c1[c]ccc(C(C)=O)c1 + [H]; 467.3
- aminomethyl: CSCC(=O)c1cccc(CN)c1; CSCC(=O)c1[c]ccc(CN)c1 + [H]; 467.6
- carbamoyl: CSCC(=O)c1cccc(C(N)=O)c1; CSCC(=O)c1[c]ccc(C(N)=O)c1 + [H]; 467.9
- mercapto: CSCC(=O)c1cccc(S)c1; CSCC(=O)c1[c]ccc(S)c1 + [H]; 469.6
- H: CSCC(=O)c1ccccc1; CSCC(=O)c1[c]cccc1 + [H]; 466.5
- benzyl: CSCC(=O)c1cccc(Cc2ccccc2)c1; CSCC(=O)c1[c]ccc(Cc2ccccc2)c1 + [H]; 469.0
- tert-butyl: CSCC(=O)c1cccc(C(C)(C)C)c1; CSCC(=O)c1[c]ccc(C(C)(C)C)c1 + [H]; 467.7
- isopropyl: CSCC(=O)c1cccc(C(C)C)c1; CSCC(=O)c1[c]ccc(C(C)C)c1 + [H]; 467.7
- formyl: CSCC(=O)c1cccc(C=O)c1; CSCC(=O)c1[c]ccc(C=O)c1 + [H]; 467.6
- cyano: CSCC(=O)c1cccc(C#N)c1; CSCC(=O)c1[c]ccc(C#N)c1 + [H]; 469.1
- methylthio: CSCC(=O)c1cccc(SC)c1; CSCC(=O)c1[c]ccc(SC)c1 + [H]; 469.5

### Proton affinity

substituent: molecule; product; proton affinity (kJ/mol)
- methylthio: COc1cncc(SC)c1; COc1c[nH+]cc(SC)c1; 953.1
- fluoro: COc1cncc(F)c1; COc1c[nH+]cc(F)c1; 919.5
- formyl: COc1cncc(C=O)c1; COc1c[nH+]cc(C=O)c1; 914.6
- acetyl: COc1cncc(C(C)=O)c1; COc1c[nH+]cc(C(C)=O)c1; 928.2
- chloro: COc1cncc(Cl)c1; COc1c[nH+]cc(Cl)c1; 922.2
- aminomethyl: COc1cncc(CN)c1; COc1c[nH+]cc(CN)c1; 965.6
- mercapto: COc1cncc(S)c1; COc1c[nH+]cc(S)c1; 938.6
- cyano: COc1cncc(C#N)c1; COc1c[nH+]cc(C#N)c1; 891.7
- ethyl: CCc1cncc(OC)c1; CCc1c[nH+]cc(OC)c1; 959.7
- carboxy: COc1cncc(C(=O)O)c1; COc1c[nH+]cc(C(=O)O)c1; 925.7
- cyclopropyl: COc1cncc(C2CC2)c1; COc1c[nH+]cc(C2CC2)c1; 963.7
- ethynyl: C#Cc1cncc(OC)c1; C#Cc1c[nH+]cc(OC)c1; 936.2
- tert-butyl: COc1cncc(C(C)(C)C)c1; COc1c[nH+]cc(C(C)(C)C)c1; 967.3
- benzyl: COc1cncc(Cc2ccccc2)c1; COc1c[nH+]cc(Cc2ccccc2)c1; 965.1
- dimethylamino: COc1cncc(N(C)C)c1; COc1c[nH+]cc(N(C)C)c1; 985.3
- acetoxy: COc1cncc(OC(C)=O)c1; COc1c[nH+]cc(OC(C)=O)c1; 946.0
- carbamoyl: COc1cncc(C(N)=O)c1; COc1c[nH+]cc(C(N)=O)c1; 929.4
- methoxy: COc1cncc(OC)c1; COc1c[nH+]cc(OC)c1; 955.9
- acetamido: COc1cncc(NC(C)=O)c1; COc1c[nH+]cc(NC(C)=O)c1; 957.3
- H: 3-methoxypyridine (COc1cccnc1); COc1ccc[nH+]c1; 944.7
- amino: COc1cncc(N)c1; COc1c[nH+]cc(N)c1; 966.5
- isopropyl: COc1cncc(C(C)C)c1; COc1c[nH+]cc(C(C)C)c1; 962.4
- bromo: COc1cncc(Br)c1; COc1c[nH+]cc(Br)c1; 923.9
- trifluoromethyl: COc1cncc(C(F)(F)F)c1; COc1c[nH+]cc(C(F)(F)F)c1; 908.5
- methyl: COc1cncc(C)c1; COc1c[nH+]cc(C)c1; 956.7
- vinyl: C=Cc1cncc(OC)c1; C=Cc1c[nH+]cc(OC)c1; 950.9
- hydroxy: COc1cncc(O)c1; COc1c[nH+]cc(O)c1; 942.9
- phenyl: COc1cncc(-c2ccccc2)c1; COc1c[nH+]cc(-c2ccccc2)c1; 959.8
- methylsulfonyl: COc1cncc(S(C)(=O)=O)c1; COc1c[nH+]cc(S(C)(=O)=O)c1; 910.4
- nitro: COc1cncc([N+](=O)[O-])c1; COc1c[nH+]cc([N+](=O)[O-])c1; 889.5
- hydroxymethyl: COc1cncc(CO)c1; COc1c[nH+]cc(CO)c1; 958.5
- methoxycarbonyl: COC(=O)c1cncc(OC)c1; COC(=O)c1c[nH+]cc(OC)c1; 936.3